Calculated enthalpies of homolysis (isolated molecules, 298.15 K, from a machine-learned potential, ±0.6 kcal/mol):

CC(C)(C)c1c[nH]c(C(C)(C)C)n1

bond  radicals formed                                         enthalpy of homolysis (kcal/mol)
C-C   C[C](C)c1nc(C(C)(C)C)c[nH]1 + methyl radical ([CH3])    75.6
C-C   methyl radical ([CH3]) + C[C](C)c1c[nH]c(C(C)(C)C)n1    77.7
N-H   CC(C)(C)C1=C[N]C(C(C)(C)C)=N1 + hydrogen atom ([H])     91.8
C-H   [CH2]C(C)(C)c1nc(C(C)(C)C)c[nH]1 + hydrogen atom ([H])  101.9
C-H   [CH2]C(C)(C)c1c[nH]c(C(C)(C)C)n1 + hydrogen atom ([H])  102.7
C-C   CC(C)(C)c1c[nH][c]n1 + tert-butyl radical (C[C](C)C)    106.2
C-C   tert-butyl radical (C[C](C)C) + CC(C)(C)c1n[c]c[nH]1    107.1
C-H   CC(C)(C)c1[c][nH]c(C(C)(C)C)n1 + hydrogen atom ([H])    119.8

CC(C)(C)c1c[nH]c(C(N)=O)n1

bond  radicals formed                                       enthalpy of homolysis (kcal/mol)
C-C   methyl radical ([CH3]) + C[C](C)c1c[nH]c(C(N)=O)n1    77.7
N-H   CC(C)(C)C1=C[N]C(C(N)=O)=N1 + hydrogen atom ([H])     100.5
C-H   [CH2]C(C)(C)c1c[nH]c(C(N)=O)n1 + hydrogen atom ([H])  102.8
C-N   CC(C)(C)c1c[nH]c([C]=O)n1 + amino radical ([NH2])     105.4
C-C   tert-butyl radical (C[C](C)C) + NC(=O)c1n[c]c[nH]1    107.1
C-C   CC(C)(C)c1c[nH][c]n1 + N[C]=O                         111.4
N-H   CC(C)(C)c1c[nH]c(C([NH])=O)n1 + hydrogen atom ([H])   115.8
C-H   CC(C)(C)c1[c][nH]c(C(N)=O)n1 + hydrogen atom ([H])    120.4